## Calculated geometry (isolated molecules, Å, at the energy minimum)

### O=C(O)[C@H]1NC(=O)[C@H]1C(F)F, C5H5F2NO3

16
O=C(O)[C@H]1NC(=O)[C@H]1C(F)F
H 1.6439 -0.6299 -1.0652
O -1.8131 -0.0138 1.6930
C 0.8877 1.3200 -0.7025
F 1.9408 1.6411 0.0883
C 0.7044 -0.1696 -0.7694
C -0.4903 -0.6156 -1.6416
H -0.1329 0.7778 3.0582
O 0.3150 0.2939 2.3527
N -1.0071 -1.3595 -0.6142
H 0.5647 -1.7433 0.7956
F -0.2135 1.9108 -0.1697
C -0.6340 -0.1528 1.5196
C -0.0288 -0.9318 0.3755
H -1.9509 -1.6782 -0.4639
H 1.0533 1.7459 -1.6911
O -0.8394 -0.3948 -2.7654

Rotational constants (GHz): 1.394, 1.152, 0.787

### O=C(O)[C@@H]1NC(=O)[C@@H]1OC(F)(F)F, C5H4F3NO4

17
O=C(O)[C@@H]1NC(=O)[C@@H]1OC(F)(F)F
F -0.7927 1.5433 -2.6458
H -0.8643 -1.7989 0.5189
F -2.0639 1.2042 -0.9558
F -0.8447 2.9813 -1.0427
H 1.8756 -2.1884 0.9399
C -0.0852 -0.2345 1.7608
O 0.8452 -0.0064 2.4821
O 2.6297 -0.6952 -1.3696
H -1.2987 0.8091 2.7241
C 1.6247 -0.8782 -0.7526
O -1.3252 0.2409 1.9436
C 0.1881 -0.3023 -0.7917
C -0.8792 1.6971 -1.3247
C -0.0252 -1.1062 0.5287
H -0.4052 -0.6633 -1.6276
O 0.1434 1.1007 -0.6783
N 1.2776 -1.7034 0.2908

Rotational constants (GHz): 1.081, 0.682, 0.493

### O=C(O)[C@@H]1NC(=O)[C@@H]1Oc1ccccc1, C10H9NO4

24
O=C(O)[C@@H]1NC(=O)[C@@H]1Oc1ccccc1
N -1.3369 0.8347 2.8074
H -1.7228 0.6695 0.0518
H 2.2747 -1.0889 -3.5865
C -0.5029 -1.5949 -0.9400
C -0.9108 0.6039 0.7778
H -1.2395 -1.7687 -0.1688
H -1.5588 2.5944 1.5889
C 1.3706 -0.3294 -1.8051
C 1.4963 -1.2320 -2.8506
H 1.7275 3.5375 1.3376
C 0.5125 2.3157 2.0514
O 0.3233 0.4103 0.1582
C 0.6229 -2.3116 -2.9575
C -0.3694 -2.4861 -2.0028
H -1.3187 0.9128 3.8109
H 2.0314 0.5196 -1.7073
C 0.3685 -0.5164 -0.8588
C -1.2456 -0.2801 2.0151
O -1.3850 -1.4521 2.2236
H 0.7220 -3.0121 -3.7737
C -0.8750 1.7753 1.8031
O 0.8237 3.2566 1.1467
H -1.0415 -3.3299 -2.0676
O 1.2336 1.9719 2.9461

Rotational constants (GHz): 1.121, 0.399, 0.315

### O=C(O)[C@H]1NC(=O)[C@@H]1[N+](=O)[O-], C4H4N2O5

15
O=C(O)[C@H]1NC(=O)[C@@H]1[N+](=O)[O-]
O 0.8528 2.9061 -0.5417
C 0.0652 -0.6185 -0.2693
C 0.6305 -1.4594 0.8487
N -1.3810 -0.6724 -0.3886
N 0.5061 1.8129 -0.9515
O -2.5728 1.3447 -0.0869
H -2.0113 -1.4528 -0.4672
C -0.0736 0.8838 0.0494
O 0.0003 -2.2433 1.5013
H 0.6066 -0.8015 -1.1962
C -1.6050 0.6500 -0.1420
H 0.2301 1.2193 1.0339
O 1.9408 -1.2160 1.0027
H 2.2572 -1.7834 1.7176
O 0.5540 1.4305 -2.1101

Rotational constants (GHz): 1.626, 0.904, 0.676

### O=C(O)C[C@@H]1C(=O)N[C@H]1Oc1ccccc1, C11H11NO4

27
O=C(O)C[C@@H]1C(=O)N[C@H]1Oc1ccccc1
H 1.7857 0.6276 -0.6746
C 1.3065 -2.0539 -3.4148
N 0.7078 -0.3139 1.6029
H 3.4109 0.4281 -2.4932
O -2.7136 3.1475 2.5917
O -0.0705 -0.3018 3.8352
H 1.7008 -0.1494 1.6190
C 0.5452 -0.9875 -1.3983
C -0.2867 -0.0074 0.5830
H 3.1289 -1.2812 -4.2594
C -1.7899 2.2707 2.1613
C 2.5630 -0.2417 -2.4707
H 1.1716 -2.8053 -4.1798
H -3.1016 0.9957 1.1113
O -0.4192 -0.9678 -0.4281
C -2.3902 0.9104 1.9347
H -2.9744 0.6542 2.8187
O -0.6394 2.5727 1.9759
H -0.1914 0.9914 0.1619
H -1.8673 -1.1343 1.5339
C -0.1904 -0.2870 2.6419
C 1.6393 -0.1286 -1.4316
H -0.4782 -2.6067 -2.3383
H -2.2594 3.9921 2.7045
C 0.3792 -1.9519 -2.3911
C 2.4060 -1.1984 -3.4613
C -1.3726 -0.1736 1.6655

Rotational constants (GHz): 1.185, 0.256, 0.246

### O=C(O)C[C@@H]1C(=O)N[C@@H]1[N+](=O)[O-], C5H6N2O5

18
O=C(O)C[C@@H]1C(=O)N[C@@H]1[N+](=O)[O-]
N -0.7423 -1.8107 1.2913
C -0.0515 -0.5638 1.3427
H -0.9127 0.6834 -1.0573
O -0.9225 -2.8387 -0.8328
H 0.1040 -0.2132 -2.1557
C 0.0837 0.2565 -1.1703
O 0.6847 2.4280 -1.8602
H 1.3935 3.0829 -1.8237
C 0.3978 -0.7890 -0.1285
O 2.1884 1.2981 -0.6396
H 0.7071 -0.4212 2.1042
O -2.1674 0.4640 1.3838
H -1.4287 -2.1977 1.9178
C 1.1100 1.3605 -1.1673
H 1.4473 -1.0701 -0.1740
N -0.9645 0.6374 1.4565
C -0.5299 -2.0169 -0.0604
O -0.3967 1.7105 1.5734

Rotational constants (GHz): 1.319, 0.785, 0.594